Conformers, calculated (isolated molecules, atoms numbered as in the SMILES, hydrogens last, ±0.1 kcal/mol)

**CO[C@@H]1C[C@@H](O[C@@]2(NC(C)=O)CCSC2)[C@]2(Br)C[C@H]12**

conformer	shape	energy above the lowest (kcal/mol)
1	C1-O2-C3-C4 -175°; C4-C5-O6-C7 -120°; C5-O6-C7-N8 -59°; O6-C7-N8-C9 95°; C7-N8-C9-C10 -174°	0.00
2	C1-O2-C3-C4 -176°; C4-C5-O6-C7 -106°; C5-O6-C7-N8 73°; O6-C7-N8-C9 -82°; C7-N8-C9-C10 179°	0.73
3	C1-O2-C3-C4 -71°; C4-C5-O6-C7 -114°; C5-O6-C7-N8 -63°; O6-C7-N8-C9 -178°; C7-N8-C9-C10 170°	1.05
4	C1-O2-C3-C4 -175°; C4-C5-O6-C7 -95°; C5-O6-C7-N8 137°; O6-C7-N8-C9 -73°; C7-N8-C9-C10 171°	2.00
5	C1-O2-C3-C4 71°; C4-C5-O6-C7 -120°; C5-O6-C7-N8 -59°; O6-C7-N8-C9 95°; C7-N8-C9-C10 -178°	2.84

**CC(=O)NCOC(=O)[C@@H](O)C1CC1**

conformer	shape	energy above the lowest (kcal/mol)
1	C1-C2-N4-C5 -173°; C2-N4-C5-O6 91°; N4-C5-O6-C7 68°; C5-O6-C7-O8 -2°; O6-C7-C9-O10 174°; hydrogen bond O10-H···O8 2.04 Å	0.00
2	C1-C2-N4-C5 -176°; C2-N4-C5-O6 91°; N4-C5-O6-C7 69°; C5-O6-C7-O8 -2°; O6-C7-C9-O10 166°; hydrogen bond O10-H···O8 2.08 Å	0.93
3	C1-C2-N4-C5 -175°; C2-N4-C5-O6 83°; N4-C5-O6-C7 67°; C5-O6-C7-O8 2°; O6-C7-C9-O10 -22°	1.95
4	C1-C2-N4-C5 -175°; C2-N4-C5-O6 86°; N4-C5-O6-C7 68°; C5-O6-C7-O8 0°; O6-C7-C9-O10 -41°	2.34

**COCC[C@@H](F)CC#N**

conformer	shape	energy above the lowest (kcal/mol)
1	C1-O2-C3-C4 -178°; O2-C3-C4-C5 63°; C3-C4-C5-F6 65°; C4-C5-C7-C8 -52°	0.00
2	C1-O2-C3-C4 -178°; O2-C3-C4-C5 64°; C3-C4-C5-F6 64°; C4-C5-C7-C8 66°	0.09
3	C1-O2-C3-C4 -178°; O2-C3-C4-C5 -52°; C3-C4-C5-F6 -175°; C4-C5-C7-C8 -49°	0.11
4	C1-O2-C3-C4 -80°; O2-C3-C4-C5 -71°; C3-C4-C5-F6 -63°; C4-C5-C7-C8 58°	0.62
5	C1-O2-C3-C4 176°; O2-C3-C4-C5 62°; C3-C4-C5-F6 160°; C4-C5-C7-C8 -56°	0.69

19
COCC[C@@H](F)CC#N conformer 1, 0.00 kcal/mol
C 0.9779 -0.1345 2.9995
O 0.7029 0.3208 1.6940
C -0.5242 -0.1861 1.2137
C -0.7136 0.3114 -0.2017
C 0.3533 -0.2153 -1.1328
F 0.2214 -1.5981 -1.2264
C 0.2842 0.3566 -2.5413
C -1.0458 0.2298 -3.1374
N -2.1055 0.1391 -3.5891
H 1.0612 -1.2245 3.0269
H 0.1946 0.1750 3.6974
H 1.9224 0.3058 3.3045
H -1.3484 0.1578 1.8481
H -0.5150 -1.2813 1.2352
H -0.6761 1.4022 -0.2047
H -1.6925 0.0069 -0.5748
H 1.3436 -0.0193 -0.7242
H 1.0053 -0.1585 -3.1734
H 0.5544 1.4123 -2.5134

19
COCC[C@@H](F)CC#N conformer 2, 0.09 kcal/mol
C -1.8919 -0.7027 2.3231
O -0.8507 -0.6502 1.3756
C -0.4413 0.6754 1.1238
C 0.6439 0.6366 0.0706
C 0.1372 0.0984 -1.2462
F -0.8305 0.9690 -1.7434
C 1.2134 0.0045 -2.3207
C 2.2375 -0.9755 -1.9681
N 3.0364 -1.7521 -1.6608
H -2.1344 -1.7492 2.4800
H -2.7800 -0.1754 1.9623
H -1.5820 -0.2584 3.2736
H -0.0574 1.1331 2.0422
H -1.2906 1.2745 0.7774
H 1.0376 1.6426 -0.0875
H 1.4597 0.0023 0.4204
H -0.3451 -0.8674 -1.1019
H 0.7554 -0.2843 -3.2651
H 1.6827 0.9789 -2.4552

19
COCC[C@@H](F)CC#N conformer 3, 0.11 kcal/mol
C -2.3224 -1.3726 -0.5920
O -1.5714 -0.2945 -0.0800
C -0.4689 -0.7462 0.6786
C 0.2556 0.4575 1.2408
C 0.5982 1.4815 0.1803
F 1.3550 2.4829 0.7786
C 1.3885 0.9372 -1.0017
C 2.5445 0.1418 -0.5900
N 3.4348 -0.5095 -0.2450
H -2.7232 -1.9896 0.2169
H -1.7112 -2.0046 -1.2434
H -3.1441 -0.9545 -1.1651
H 0.1993 -1.3444 0.0464
H -0.8085 -1.3937 1.4937
H 1.1781 0.1274 1.7205
H -0.3610 0.9457 1.9942
H -0.3048 1.9489 -0.2075
H 1.7278 1.7710 -1.6134
H 0.7336 0.3157 -1.6119

19
COCC[C@@H](F)CC#N conformer 4, 0.62 kcal/mol
C 1.5931 0.4067 -1.6184
O 0.3730 0.9464 -1.1510
C 0.4399 1.3799 0.1940
C 0.3069 0.2429 1.1980
C -1.0807 -0.3596 1.2799
F -1.9707 0.6189 1.7152
C -1.6507 -0.8949 -0.0312
C -0.7795 -1.9205 -0.5974
N -0.0579 -2.7220 -1.0133
H 1.8941 -0.4777 -1.0528
H 1.4349 0.1141 -2.6517
H 2.3888 1.1552 -1.5687
H 1.3807 1.9119 0.3675
H -0.3757 2.0889 0.3295
H 0.5559 0.6193 2.1915
H 1.0188 -0.5527 0.9718
H -1.0927 -1.1506 2.0306
H -1.7438 -0.0842 -0.7499
H -2.6344 -1.3219 0.1564

**C=C[C@H]1C=C[C@@H]([C@@H]2CO2)C=C1**

conformer	shape	energy above the lowest (kcal/mol)
1	C1-C2-C3-C4 116°; C5-C6-C7-C8 -91°	0.00
2	C1-C2-C3-C4 118°; C5-C6-C7-C8 28°	0.35
3	C1-C2-C3-C4 -10°; C5-C6-C7-C8 -91°	0.65
4	C1-C2-C3-C4 -8°; C5-C6-C7-C8 31°	0.94
5	C1-C2-C3-C4 119°; C5-C6-C7-C8 140°	0.95